## Computed tautomeric equilibria (isolated molecules, 298.15 K, ±2 kJ/mol)

tautomer A                      tautomer B                      ΔH (A to B) (kJ/mol)  ΔG (A to B) (kJ/mol)  B at equilibrium (%)
CC(=O)OCC(CCC#N)C(C)=O          CC(=O)OCC(CCC#N)=C(C)O          30                    31                    <1
CC(=O)OCC(CCC#N)C(C)=O          C=C(O)OCC(CCC#N)C(C)=O          116                   121                   <1
CC(=O)OCC(CCC#N)C(C)=O          C=C(O)OCC(CCC#N)=C(C)O          157                   157                   <1
CC(=O)OCC(CCC#N)C(C)=O          C=C(O)OCC(CCC#N)C(=C)O          159                   161                   <1
CC(=O)OCC(CCC(=O)O)N(C)C        C=C(O)OCC(CCC(=O)O)N(C)C        108                   116                   <1
CC(=O)OCC(CCC(=O)O)N(C)C        CC(=O)OCC(CC=C(O)O)N(C)C        84                    85                    <1
CC(=O)OCC(CCC(=O)O)N(C)C        C=C(O)OCC(CC=C(O)O)N(C)C        200                   205                   <1
CC(=O)OCC(CCO)S(C)(=O)=O        C=C(O)OCC(CCO)S(C)(=O)=O        115                   112                   <1
CC(=O)OCC(CCO)[N+](=O)[O-]      C=C(O)OCC(CCO)[N+](=O)[O-]      112                   113                   <1
CC(=O)OCC(CCO)[N+](=O)[O-]      CC(=O)OCC(CCO)=[N+]([O-])O      49                    52                    <1
CC(=O)OCC(CCO)[N+](=O)[O-]      C=C(O)OCC(CCO)=[N+]([O-])O      156                   164                   <1
CC(=O)OCCC(CC(=O)O)C(N)=O       C=C(O)OCCC(CC(=O)O)C(=N)O       171                   175                   <1
CC(=O)OCCC(CC(=O)O)C(N)=O       CC(=O)OCCC(CC(=O)O)=C(N)O       99                    101                   <1
CC(=O)OCCC(CC(=O)O)C(N)=O       CC(=O)OCCC(CC(=O)O)C(=N)O       55                    57                    <1
CC(=O)OCCC(CC(=O)O)C(N)=O       CC(=O)OCCC(C=C(O)O)C(=N)O       145                   150                   <1
CC(=O)OCCC(CCl)N(C)C            C=C(O)OCCC(CCl)N(C)C            105                   114                   <1
CC(=O)OCCC(CF)N(C)C             C=C(O)OCCC(CF)N(C)C             98                    105                   <1
CC(=O)OCCC(CS)C(F)(F)F          C=C(O)OCCC(CS)C(F)(F)F          116                   116                   <1
CC(C)(C)CCC(C#N)CC(=O)O         CC(C)(C)CCC(C#N)C=C(O)O         102                   103                   <1
CC(C)(C)CCC(CC(=O)O)S(C)(=O)=O  CC(C)(C)CCC(C=C(O)O)S(C)(=O)=O  85                    87                    <1
CC(C)CC(CCN(C)C)[N+](=O)[O-]    CC(C)CC(CCN(C)C)=[N+]([O-])O    46                    47                    <1
CC(C)CCC(CC(N)=O)S(C)(=O)=O     CC(C)CCC(CC(=N)O)S(C)(=O)=O     54                    54                    <1
CC(C)CCC(CC(N)=O)S(C)(=O)=O     CC(C)CCC(C=C(N)O)S(C)(=O)=O     69                    69                    <1